**Calculated reaction enthalpies from bond strengths (isolated molecules, 298.15 K, bond dissociation enthalpies in kJ/mol, ±3 kJ/mol)**

CC(CCC=O)c1ccccc1 + chlorine (ClCl) → CC(CCC=O)c1ccc(Cl)cc1 + hydrogen chloride (Cl); broken C-H in CC(CCC=O)c1ccccc1 472.4, Cl-Cl in chlorine (ClCl) 242.0; formed C-Cl in CC(CCC=O)c1ccc(Cl)cc1 406.7, H-Cl in hydrogen chloride (Cl) 431.1; ΔH 714.4 - 837.8 = -123.4 kJ/mol

CP(C)c1c(N(N)CO)cc(F)c2nncnc12 + chlorine (ClCl) → hydrogen chloride (Cl) + CP(C)c1c(N(N)CO)cc(F)c2nnc(Cl)nc12; broken H-C in CP(C)c1c(N(N)CO)cc(F)c2nncnc12 457.8, Cl-Cl in chlorine (ClCl) 242.0; formed H-Cl in hydrogen chloride (Cl) 431.1, C-Cl in CP(C)c1c(N(N)CO)cc(F)c2nnc(Cl)nc12 393.0; ΔH 699.8 - 824.1 = -124.3 kJ/mol